# Computed electron affinities of radicals (gas phase, 298.15 K, from a machine-learned potential, ±0.02 eV)

radical	anion	electron affinity (eV)
C=CC1CC[N]C1	C=CC1CC[N-]C1	0.798
CCC(=O)[CH]C1CC1	CCC(=O)[CH-]C1CC1	1.605
N#C[C]1CCCCSC1	N#C[C-]1CCCCSC1	1.621
CC(=O)[C](O)CF	CC(=O)[C-](O)CF	1.824
[CH2]C(=O)c1ccc(C)o1	[CH2-]C(=O)c1ccc(C)o1	1.978
[CH2]C(=O)C(O)CF	[CH2-]C(=O)C(O)CF	2.405
CC(=O)C([O])CF	CC(=O)C([O-])CF	2.665
[NH]C(=O)c1ncon1	[NH-]C(=O)c1ncon1	3.330